Reaction enthalpies from bond strengths, calculated (gas phase, 298.15 K, bond dissociation enthalpies in kJ/mol, ±3 kJ/mol)

CN(C)COC(=N)CCc1ccccc1 + Br (hydrogen bromide) -> N=C(Br)CCc1ccccc1 + CN(C)CO
Broken: C-O in CN(C)COC(=N)CCc1ccccc1 414, Br-H in Br (hydrogen bromide) 365
Formed: C-Br in N=C(Br)CCc1ccccc1 305, O-H in CN(C)CO 439
ΔH = 779 - 744 = 35 kJ/mol